Computed positions (Å), relaxed molecules. Atoms in the order of the SMILES, hydrogens last

atom x y z
C1 -0.228 -2.015 -0.961
N2 1.062 -1.414 -0.619
C3 1.140 -0.171 -0.507
Br4 2.865 0.550 -0.027
C5 0.088 0.893 -0.640
C6 -0.315 1.453 0.721
N7 -0.805 0.373 1.576
H8 -0.120 -3.094 -0.923
H9 -1.006 -1.705 -0.265
H10 -0.524 -1.733 -1.971
H11 0.475 1.695 -1.268
H12 -0.786 0.457 -1.122
H13 -1.127 2.162 0.568
H14 0.530 2.003 1.147
H15 -1.218 0.755 2.416
H16 -0.031 -0.208 1.877

Bonds of each atom but hydrogen, with their lengths:
C1: N2 1.464, H8 1.085, H9 1.089, H10 1.090
N2: C1 1.464, C3 1.250
C3: N2 1.250, Br4 1.930, C5 1.502
Br4: C3 1.930
C5: C3 1.502, C6 1.526, H11 1.090, H12 1.089
C6: C5 1.526, N7 1.462, H13 1.089, H14 1.095
N7: C6 1.462, H15 1.011, H16 1.014

Double bond: N2=C3

SMILES: C/N=C(/Br)CCN

---

atom x y z
C1 0.198 -3.220 -3.008
S2 0.302 -1.477 -2.698
O3 0.084 -0.797 -3.954
O4 1.542 -1.257 -1.977
Si5 -1.363 -0.976 -1.331
O6 -1.136 -1.742 0.075
C7 -0.067 -1.492 1.018
C8 0.096 -0.038 1.326
C9 1.067 0.724 0.678
C10 1.186 2.084 0.927
C11 0.333 2.715 1.834
N12 0.492 4.067 2.134
C13 -0.641 1.954 2.486
C14 -0.755 0.597 2.231
H15 -0.727 -3.436 -3.534
H16 1.059 -3.456 -3.631
H17 0.256 -3.752 -2.062
H18 -2.582 -1.524 -1.936
H19 -1.317 0.491 -1.306
H20 0.855 -1.900 0.604
H21 -0.340 -2.055 1.907
H22 1.724 0.251 -0.041
H23 1.947 2.662 0.418
H24 0.937 4.606 1.412
H25 -0.335 4.521 2.483
H26 -1.302 2.430 3.199
H27 -1.516 0.021 2.743

Bonds of each atom but hydrogen, with their lengths:
C1: S2 1.773, H15 1.086, H16 1.089, H17 1.087
S2: C1 1.773, O3 1.445, O4 1.451, Si5 2.212
O3: S2 1.445
O4: S2 1.451
Si5: S2 2.212, O6 1.617, H18 1.467, H19 1.468
O6: Si5 1.617, C7 1.447
C7: O6 1.447, C8 1.495, H20 1.090, H21 1.087
C8: C7 1.495, C9 1.394, C14 1.395
C9: C8 1.394, C10 1.388, H22 1.083
C10: C9 1.388, C11 1.396, H23 1.083
C11: C10 1.396, N12 1.394, C13 1.397
N12: C11 1.394, H24 1.005, H25 1.006
C13: C11 1.397, C14 1.385, H26 1.083
C14: C8 1.395, C13 1.385, H27 1.083

Double bonds: S2=O3, S2=O4
Aromatic bonds: C8:C9, C8:C14, C9:C10, C10:C11, C11:C13, C13:C14

SMILES: CS(=O)(=O)[SiH2]OCc1ccc(N)cc1

---

atom x y z
C1 -2.902 0.231 2.423
C2 -2.089 0.294 1.359
C3 -1.174 1.398 1.163
C4 -0.314 1.545 0.136
C5 0.530 2.789 0.084
C6 1.443 2.968 -1.097
O7 0.478 3.604 0.982
C8 -0.234 0.575 -1.000
O9 -0.567 0.930 -2.116
C10 0.288 -0.799 -0.755
C11 0.251 -1.717 -1.809
C12 0.741 -3.001 -1.638
C13 1.270 -3.345 -0.403
F14 1.746 -4.585 -0.235
C15 1.328 -2.461 0.657
C16 0.828 -1.178 0.474
H17 -3.585 -0.593 2.563
H18 -2.896 1.012 3.173
H19 -2.114 -0.496 0.618
H20 -1.192 2.201 1.894
H21 2.089 2.096 -1.213
H22 0.855 3.050 -2.010
H23 2.044 3.860 -0.949
H24 -0.165 -1.403 -2.755
H25 0.723 -3.730 -2.435
H26 1.754 -2.777 1.597
H27 0.861 -0.470 1.289

Bonds of each atom but hydrogen, with their lengths:
C1: C2 1.341, H17 1.079, H18 1.083
C2: C1 1.341, C3 1.447, H19 1.083
C3: C2 1.447, C4 1.348, H20 1.086
C4: C3 1.348, C5 1.504, C8 1.496
C5: C4 1.504, C6 1.503, O7 1.214
C6: C5 1.503, H21 1.091, H22 1.089, H23 1.086
O7: C5 1.214
C8: C4 1.496, O9 1.218, C10 1.490
O9: C8 1.218
C10: C8 1.490, C11 1.398, C16 1.395
C11: C10 1.398, C12 1.385, H24 1.080
C12: C11 1.385, C13 1.387, H25 1.080
C13: C12 1.387, F14 1.339, C15 1.381
F14: C13 1.339
C15: C13 1.381, C16 1.389, H26 1.079
C16: C10 1.395, C15 1.389, H27 1.080

Double bonds: C1=C2, C3=C4, C5=O7, C8=O9
Aromatic bonds: C10:C11, C10:C16, C11:C12, C12:C13, C13:C15, C15:C16

SMILES: C=C/C=C(/C(C)=O)C(=O)c1ccc(F)cc1

---

atom x y z
C1 2.956 -3.163 -0.053
C2 2.980 -1.991 -0.335
C3 2.982 -0.579 -0.716
C4 2.341 -0.337 -2.092
Si5 0.540 -0.859 -2.215
C6 -0.423 -0.240 -0.750
C7 -1.132 0.961 -0.803
C8 -1.823 1.463 0.301
C9 -1.808 0.748 1.494
O10 -2.444 1.137 2.630
C11 -3.163 2.354 2.577
C12 -1.109 -0.458 1.575
C13 -0.431 -0.939 0.470
H14 2.943 -4.194 0.201
H15 4.011 -0.217 -0.709
H16 2.442 -0.013 0.046
H17 2.398 0.730 -2.319
H18 2.917 -0.855 -2.863
H19 0.435 -2.330 -2.296
H20 -0.028 -0.263 -3.446
H21 -1.161 1.528 -1.725
H22 -2.359 2.395 0.212
H23 -3.961 2.310 1.833
H24 -3.594 2.489 3.563
H25 -2.503 3.193 2.351
H26 -1.115 -0.998 2.511
H27 0.107 -1.876 0.555

Bonds of each atom but hydrogen, with their lengths:
C1: C2 1.206, H14 1.062
C2: C1 1.206, C3 1.463
C3: C2 1.463, C4 1.537, H15 1.091, H16 1.092
C4: C3 1.537, Si5 1.879, H17 1.092, H18 1.093
Si5: C4 1.879, C6 1.859, H19 1.477, H20 1.481
C6: Si5 1.859, C7 1.396, C13 1.406
C7: C6 1.396, C8 1.396, H21 1.083
C8: C7 1.396, C9 1.391, H22 1.079
C9: C8 1.391, O10 1.359, C12 1.396
O10: C9 1.359, C11 1.415
C11: O10 1.415, H23 1.092, H24 1.085, H25 1.091
C12: C9 1.396, C13 1.383, H26 1.081
C13: C6 1.406, C12 1.383, H27 1.084

Triple bond: C1#C2
Aromatic bonds: C6:C7, C6:C13, C7:C8, C8:C9, C9:C12, C12:C13

SMILES: C#CCC[SiH2]c1ccc(OC)cc1